## Computed enthalpies of isomers (isolated molecules, 298.15 K)

### C10H11F3O2S (±0.3 kcal/mol)

isomer,relative enthalpy (kcal/mol)
FC(F)(F)[C@@H]1CSCC[C@@H]1Oc1ccco1,0.0
FC(F)(F)[C@@H]1CSCC[C@H]1Oc1ccco1,1.2

### C13H8N6O4 (±0.3 kcal/mol)

isomer,relative enthalpy (kcal/mol)
O=C(C#Cc1nc(/N=C/c2cnn[nH]2)c(O)o1)Nc1ccoc1,0.0
O=C(C#Cc1nc(/N=C\c2cnn[nH]2)c(O)o1)Nc1ccoc1,0.8

### C9H17F3 (±0.5 kcal/mol)

isomer,relative enthalpy (kcal/mol)
C[C@@H](CCC(C)(C)C)C(F)(F)F,0.0
CC(C)(C)CCCCC(F)(F)F,0.8
C[C@@H](CC(C)(C)C)CC(F)(F)F,2.4
CC(C)(C)CC(C)(C)C(F)(F)F,3.6
CC(C)(C)C(C)(C)CC(F)(F)F,5.0